Conformers, calculated (gas phase, atoms numbered as in the SMILES, hydrogens last, machine-learned potential, ±0.4 kJ/mol)

C1CN[C@@H]2CNC[C@H]2C1:

conformer: shape | relative energy (kJ/mol)
1: C5 on C4 equatorial; C7 on C8 equatorial | 0.00
2: C5 on C4 equatorial; C7 on C8 equatorial | 3.65
3: differs in other angles | 24.95

C#CC[C@@H](O)CCl:

1: C2-C3-C4-O5 176°; C3-C4-O5-H12 175°; C3-C4-C6-Cl7 -179° | 0.00
2: C2-C3-C4-O5 174°; C3-C4-O5-H12 75°; C3-C4-C6-Cl7 -65° | 0.47
3: C2-C3-C4-O5 -57°; C3-C4-O5-H12 47°; C3-C4-C6-Cl7 64° | 1.03
4: C2-C3-C4-O5 58°; C3-C4-O5-H12 -51°; C3-C4-C6-Cl7 65° | 2.51
5: C2-C3-C4-O5 -68°; C3-C4-O5-H12 174°; C3-C4-C6-Cl7 178° | 5.08

CCCCS:

1: C1-C2-C3-C4 -180°; C2-C3-C4-S5 -179°; C3-C4-S5-H15 -61° | 0.00
2: C1-C2-C3-C4 -176°; C2-C3-C4-S5 -69°; C3-C4-S5-H15 69° | 0.56
3: C1-C2-C3-C4 -179°; C2-C3-C4-S5 -65°; C3-C4-S5-H15 -64° | 0.89
4: C1-C2-C3-C4 59°; C2-C3-C4-S5 64°; C3-C4-S5-H15 -71° | 1.59
5: C1-C2-C3-C4 60°; C2-C3-C4-S5 60°; C3-C4-S5-H15 62° | 2.00